Bonds broken and formed, calculated (gas phase, 298.15 K, bond dissociation enthalpies in kJ/mol, machine-learned potential, ±2 kJ/mol):

CSCC(=O)CP(C)C + C → CCP(C)C + CSCC=O; broken C-C in CSCC(=O)CP(C)C 339, C-H in C 438; formed C-C in CCP(C)C 352, C-H in CSCC=O 377; ΔH 777 - 729 = 48 kJ/mol